Calculated proton affinities (isolated molecules, 298.15 K, ±2 kJ/mol):

CC(C)(C)CNC(=O)CCN:

{"ion_formed": "CC(C)(C)CNC(=O)CC[NH3+]", "atom": "N", "proton_affinity_kj_per_mol": 973}
{"ion_formed": "CC(C)(C)CNC(=[OH+])CCN", "atom": "O", "proton_affinity_kj_per_mol": 968}

C=C(C)C=C(C)O:

{"ion_formed": "C=C(C)C=C(C)[OH2+]", "atom": "O", "proton_affinity_kj_per_mol": 774}

O=C(Nc1ccccc1)NS(=O)(=O)c1nnsc1OC(F)(F)F:

{"ion_formed": "O=S(=O)(NC(=[OH+])Nc1ccccc1)c1nnsc1OC(F)(F)F", "atom": "O", "proton_affinity_kj_per_mol": 882}
{"ion_formed": "O=C(Nc1ccccc1)NS(=O)(=O)c1[nH+]nsc1OC(F)(F)F", "atom": "N", "proton_affinity_kj_per_mol": 878}
{"ion_formed": "O=C(Nc1ccccc1)NS(=O)(=O)c1n[nH+]sc1OC(F)(F)F", "atom": "N", "proton_affinity_kj_per_mol": 809}